# Bond lengths and angles, calculated (isolated molecules, atoms numbered as in the SMILES, hydrogens last)

## O=C(/C=C\CBr)CF

bond: length (Å)
O1=C2: 1.216
C2-C3: 1.476
C3=C4: 1.342
C4-C5: 1.485
C5-Br6: 1.953
C2-C7: 1.518
C7-F8: 1.380
C3-H9: 1.080
C4-H10: 1.084
C5-H11: 1.086
C5-H12: 1.080
C7-H13: 1.089
C7-H14: 1.089

angle: value (degrees)
O1-C2-C3: 125.0
O1-C2-C7: 117.1
C3-C2-C7: 117.9
C2-C3-C4: 125.0
C3-C4-C5: 126.9
C4-C5-Br6: 108.8
C2-C7-F8: 112.8

## OB(O)c1csnn1

bond: length (Å)
O1-B2: 1.356
B2-O3: 1.357
B2-C4: 1.562
C4:C5: 1.373
C5:S6: 1.682
S6:N7: 1.687
N7:N8: 1.283
N8:C4: 1.375
O1-H9: 0.962
O3-H10: 0.960
C5-H11: 1.077

angle: value (degrees)
O1-B2-O3: 120.9
O1-B2-C4: 120.3
O3-B2-C4: 118.8
B2-C4-C5: 129.3
B2-C4-N8: 118.3
C5-C4-N8: 112.4
C4-C5-S6: 108.6
C5-S6-N7: 93.1
S6-N7-N8: 110.8
N7-N8-C4: 115.1